Bonds broken and formed (calculated, isolated molecules, 298.15 K, bond dissociation enthalpies in kcal/mol, from a machine-learned potential, ±0.4 kcal/mol)

COCC(F)Br + hydrogen ([H][H]) → CC(F)Br + methanol (CO)
Broken: C-O in COCC(F)Br 83.3, H-H in hydrogen ([H][H]) 104.1
Formed: C-H in CC(F)Br 101.4, O-H in methanol (CO) 104.7
ΔH = 187.4 - 206.1 = -18.7 kcal/mol